Computed bond strengths of CCCC(=O)CCc1ccccc1 (isolated molecules, 298.15 K, ±0.6 kcal/mol)

bond	radicals formed	bond dissociation enthalpy (kcal/mol)
C-H	CCCC(=O)CCc1cc[c]cc1 + [H] (hydrogen atom)	112.9
C-H	CCCC(=O)CCc1c[c]ccc1 + [H] (hydrogen atom)	112.6
C-H	CCCC(=O)CCc1[c]cccc1 + [H] (hydrogen atom)	112.4
C-C	[CH2]CC(=O)CCC + [c]1ccccc1 (phenyl radical)	103.3
C-H	[CH2]CCC(=O)CCc1ccccc1 + [H] (hydrogen atom)	101.5
C-H	C[CH]CC(=O)CCc1ccccc1 + [H] (hydrogen atom)	98.0
C-H	CCCC(=O)[CH]Cc1ccccc1 + [H] (hydrogen atom)	92.3
C-H	CC[CH]C(=O)CCc1ccccc1 + [H] (hydrogen atom)	91.6
C-C	[CH3] (methyl radical) + [CH2]CC(=O)CCc1ccccc1	89.7
C-H	CCCC(=O)C[CH]c1ccccc1 + [H] (hydrogen atom)	88.2
C-C	CCC[C]=O + [CH2]Cc1ccccc1	85.0
C-C	[CH2]CC + O=[C]CCc1ccccc1	84.5
C-C	[CH2]C (ethyl radical) + [CH2]C(=O)CCc1ccccc1	84.0
C-C	[CH2]C(=O)CCC + [CH2]c1ccccc1 (benzyl radical)	72.8